Enthalpies of isomers, computed (gas phase, 298.15 K)

C5H2BrF3N2 (±0.5 kcal/mol):

isomer: relative enthalpy (kcal/mol)
FC(F)(F)c1ccnc(Br)n1: 0.1
FC(F)(F)c1nccc(Br)n1: 0.0

C8H16N2O2 (±0.2 kcal/mol):

CO[C@@H]1CC[C@@H](NC(C)=O)NC1: 1.4
CO[C@@H]1CC[C@H](NC(C)=O)NC1: 0.0

C13H12FNO (±0.3 kcal/mol):

C=C[C@@H](C#N)OC/C=C\c1ccc(F)cc1: 2.6
C=C[C@@H](C#N)OC/C=C/c1ccc(F)cc1: 0.0

C4H6N4O2 (±0.5 kcal/mol):

NCc1nnoc1/C=N/O: 86.8
[N-]=[N+]=NCC(=O)NCC=O: 47.2
NCc1c[nH]c([N+](=O)[O-])n1: 73.4
NCn1ncnc1C(=O)O: 0.0

C9H12O3 (±0.2 kcal/mol):

C=CC[C@@H]1COC(=O)[C@@H]1C(C)=O: 1.4
C=CC[C@@H]1COC(=O)[C@H]1C(C)=O: 0.0

C8H12O4 (±0.2 kcal/mol):

COC(=O)/C=C\OCCC(C)=O: 3.6
COC(=O)/C=C/OCCC(C)=O: 0.0